**Bond strengths (computed, gas phase, 298.15 K, ±2 kJ/mol)**

**CCc1ccc(-c2ccc(C(F)(F)F)cc2)s1**

{"bond": "C-C", "radicals_formed": "[CH3] + [CH2]c1ccc(-c2ccc(C(F)(F)F)cc2)s1", "bond_dissociation_enthalpy_kj_per_mol": 307}
{"bond": "C-H", "radicals_formed": "C[CH]c1ccc(-c2ccc(C(F)(F)F)cc2)s1 + [H]", "bond_dissociation_enthalpy_kj_per_mol": 348}
{"bond": "C-H", "radicals_formed": "[CH2]Cc1ccc(-c2ccc(C(F)(F)F)cc2)s1 + [H]", "bond_dissociation_enthalpy_kj_per_mol": 426}
{"bond": "C-C", "radicals_formed": "[CH2]C + FC(F)(F)c1ccc(-c2cc[c]s2)cc1", "bond_dissociation_enthalpy_kj_per_mol": 450}
{"bond": "C-C", "radicals_formed": "CCc1ccc(-c2cc[c]cc2)s1 + F[C](F)F", "bond_dissociation_enthalpy_kj_per_mol": 465}
{"bond": "C-H", "radicals_formed": "CCc1ccc(-c2[c]cc(C(F)(F)F)cc2)s1 + [H]", "bond_dissociation_enthalpy_kj_per_mol": 473}
{"bond": "C-H", "radicals_formed": "CCc1ccc(-c2c[c]c(C(F)(F)F)cc2)s1 + [H]", "bond_dissociation_enthalpy_kj_per_mol": 477}
{"bond": "C-H", "radicals_formed": "CCc1c[c]c(-c2ccc(C(F)(F)F)cc2)s1 + [H]", "bond_dissociation_enthalpy_kj_per_mol": 480}
{"bond": "C-H", "radicals_formed": "CCc1[c]cc(-c2ccc(C(F)(F)F)cc2)s1 + [H]", "bond_dissociation_enthalpy_kj_per_mol": 483}
{"bond": "C-F", "radicals_formed": "CCc1ccc(-c2ccc([C](F)F)cc2)s1 + [F]", "bond_dissociation_enthalpy_kj_per_mol": 492}
{"bond": "C-C", "radicals_formed": "CCc1cc[c]s1 + FC(F)(F)c1cc[c]cc1", "bond_dissociation_enthalpy_kj_per_mol": 518}

**CCc1ccc(-c2ccc([N+](=O)[O-])cc2)s1**

{"bond": "C-C", "radicals_formed": "[CH3] + [CH2]c1ccc(-c2ccc([N+](=O)[O-])cc2)s1", "bond_dissociation_enthalpy_kj_per_mol": 307}
{"bond": "C-N", "radicals_formed": "CCc1ccc(-c2cc[c]cc2)s1 + O=[N+][O-]", "bond_dissociation_enthalpy_kj_per_mol": 311}
{"bond": "C-H", "radicals_formed": "C[CH]c1ccc(-c2ccc([N+](=O)[O-])cc2)s1 + [H]", "bond_dissociation_enthalpy_kj_per_mol": 347}
{"bond": "C-H", "radicals_formed": "[CH2]Cc1ccc(-c2ccc([N+](=O)[O-])cc2)s1 + [H]", "bond_dissociation_enthalpy_kj_per_mol": 426}
{"bond": "C-C", "radicals_formed": "[CH2]C + O=[N+]([O-])c1ccc(-c2cc[c]s2)cc1", "bond_dissociation_enthalpy_kj_per_mol": 452}
{"bond": "C-H", "radicals_formed": "CCc1ccc(-c2[c]cc([N+](=O)[O-])cc2)s1 + [H]", "bond_dissociation_enthalpy_kj_per_mol": 473}
{"bond": "C-H", "radicals_formed": "CCc1c[c]c(-c2ccc([N+](=O)[O-])cc2)s1 + [H]", "bond_dissociation_enthalpy_kj_per_mol": 480}
{"bond": "C-H", "radicals_formed": "CCc1ccc(-c2c[c]c([N+](=O)[O-])cc2)s1 + [H]", "bond_dissociation_enthalpy_kj_per_mol": 483}
{"bond": "C-H", "radicals_formed": "CCc1[c]cc(-c2ccc([N+](=O)[O-])cc2)s1 + [H]", "bond_dissociation_enthalpy_kj_per_mol": 484}
{"bond": "C-C", "radicals_formed": "CCc1cc[c]s1 + O=[N+]([O-])c1cc[c]cc1", "bond_dissociation_enthalpy_kj_per_mol": 521}

**CCc1ccc(C(C)=O)s1**

{"bond": "C-C", "radicals_formed": "[CH3] + [CH2]c1ccc(C(C)=O)s1", "bond_dissociation_enthalpy_kj_per_mol": 310}
{"bond": "C-H", "radicals_formed": "C[CH]c1ccc(C(C)=O)s1 + [H]", "bond_dissociation_enthalpy_kj_per_mol": 347}
{"bond": "C-C", "radicals_formed": "CCc1ccc([C]=O)s1 + [CH3]", "bond_dissociation_enthalpy_kj_per_mol": 355}
{"bond": "C-H", "radicals_formed": "[CH2]C(=O)c1ccc(CC)s1 + [H]", "bond_dissociation_enthalpy_kj_per_mol": 405}
{"bond": "C-H", "radicals_formed": "[CH2]Cc1ccc(C(C)=O)s1 + [H]", "bond_dissociation_enthalpy_kj_per_mol": 426}
{"bond": "C-C", "radicals_formed": "CCc1cc[c]s1 + C[C]=O", "bond_dissociation_enthalpy_kj_per_mol": 437}
{"bond": "C-C", "radicals_formed": "[CH2]C + CC(=O)c1cc[c]s1", "bond_dissociation_enthalpy_kj_per_mol": 449}
{"bond": "C-H", "radicals_formed": "CCc1c[c]c(C(C)=O)s1 + [H]", "bond_dissociation_enthalpy_kj_per_mol": 481}
{"bond": "C-H", "radicals_formed": "CCc1[c]cc(C(C)=O)s1 + [H]", "bond_dissociation_enthalpy_kj_per_mol": 483}

**CCc1ccc(C)s1**

{"bond": "C-C", "radicals_formed": "[CH3] + [CH2]c1ccc(C)s1", "bond_dissociation_enthalpy_kj_per_mol": 311}
{"bond": "C-H", "radicals_formed": "C[CH]c1ccc(C)s1 + [H]", "bond_dissociation_enthalpy_kj_per_mol": 350}
{"bond": "C-H", "radicals_formed": "[CH2]c1ccc(CC)s1 + [H]", "bond_dissociation_enthalpy_kj_per_mol": 362}
{"bond": "C-H", "radicals_formed": "[CH2]Cc1ccc(C)s1 + [H]", "bond_dissociation_enthalpy_kj_per_mol": 425}
{"bond": "C-C", "radicals_formed": "[CH2]C + Cc1cc[c]s1", "bond_dissociation_enthalpy_kj_per_mol": 448}
{"bond": "C-C", "radicals_formed": "CCc1cc[c]s1 + [CH3]", "bond_dissociation_enthalpy_kj_per_mol": 452}
{"bond": "C-H", "radicals_formed": "CCc1[c]cc(C)s1 + [H]", "bond_dissociation_enthalpy_kj_per_mol": 481}
{"bond": "C-H", "radicals_formed": "CCc1c[c]c(C)s1 + [H]", "bond_dissociation_enthalpy_kj_per_mol": 481}

**CCc1ccc(C2CCC2)s1**

{"bond": "C-C", "radicals_formed": "[CH3] + [CH2]c1ccc(C2CCC2)s1", "bond_dissociation_enthalpy_kj_per_mol": 311}
{"bond": "C-H", "radicals_formed": "CCc1ccc([C]2CCC2)s1 + [H]", "bond_dissociation_enthalpy_kj_per_mol": 352}
{"bond": "C-H", "radicals_formed": "C[CH]c1ccc(C2CCC2)s1 + [H]", "bond_dissociation_enthalpy_kj_per_mol": 360}
{"bond": "C-H", "radicals_formed": "CCc1ccc(C2[CH]CC2)s1 + [H]", "bond_dissociation_enthalpy_kj_per_mol": 420}
{"bond": "C-H", "radicals_formed": "CCc1ccc(C2C[CH]C2)s1 + [H]", "bond_dissociation_enthalpy_kj_per_mol": 421}
{"bond": "C-H", "radicals_formed": "[CH2]Cc1ccc(C2CCC2)s1 + [H]", "bond_dissociation_enthalpy_kj_per_mol": 425}
{"bond": "C-C", "radicals_formed": "[CH2]C + [c]1ccc(C2CCC2)s1", "bond_dissociation_enthalpy_kj_per_mol": 448}
{"bond": "C-C", "radicals_formed": "CCc1cc[c]s1 + [CH]1CCC1", "bond_dissociation_enthalpy_kj_per_mol": 457}
{"bond": "C-H", "radicals_formed": "CCc1[c]cc(C2CCC2)s1 + [H]", "bond_dissociation_enthalpy_kj_per_mol": 481}
{"bond": "C-H", "radicals_formed": "CCc1c[c]c(C2CCC2)s1 + [H]", "bond_dissociation_enthalpy_kj_per_mol": 481}

**CCc1ccc(CN)s1**

{"bond": "C-N", "radicals_formed": "[CH2]c1ccc(CC)s1 + [NH2]", "bond_dissociation_enthalpy_kj_per_mol": 294}
{"bond": "C-C", "radicals_formed": "[CH3] + [CH2]c1ccc(CN)s1", "bond_dissociation_enthalpy_kj_per_mol": 312}
{"bond": "C-H", "radicals_formed": "CCc1ccc([CH]N)s1 + [H]", "bond_dissociation_enthalpy_kj_per_mol": 333}
{"bond": "C-H", "radicals_formed": "C[CH]c1ccc(CN)s1 + [H]", "bond_dissociation_enthalpy_kj_per_mol": 351}
{"bond": "C-C", "radicals_formed": "CCc1cc[c]s1 + [CH2]N", "bond_dissociation_enthalpy_kj_per_mol": 419}
{"bond": "N-H", "radicals_formed": "CCc1ccc(C[NH])s1 + [H]", "bond_dissociation_enthalpy_kj_per_mol": 422}
{"bond": "C-H", "radicals_formed": "[CH2]Cc1ccc(CN)s1 + [H]", "bond_dissociation_enthalpy_kj_per_mol": 425}
{"bond": "C-C", "radicals_formed": "[CH2]C + NCc1cc[c]s1", "bond_dissociation_enthalpy_kj_per_mol": 447}
{"bond": "C-H", "radicals_formed": "CCc1[c]cc(CN)s1 + [H]", "bond_dissociation_enthalpy_kj_per_mol": 481}
{"bond": "C-H", "radicals_formed": "CCc1c[c]c(CN)s1 + [H]", "bond_dissociation_enthalpy_kj_per_mol": 481}

**CCc1ccc(Cc2ccccc2)s1**

{"bond": "C-C", "radicals_formed": "[CH3] + [CH2]c1ccc(Cc2ccccc2)s1", "bond_dissociation_enthalpy_kj_per_mol": 311}
{"bond": "C-H", "radicals_formed": "CCc1ccc([CH]c2ccccc2)s1 + [H]", "bond_dissociation_enthalpy_kj_per_mol": 329}
{"bond": "C-H", "radicals_formed": "C[CH]c1ccc(Cc2ccccc2)s1 + [H]", "bond_dissociation_enthalpy_kj_per_mol": 351}
{"bond": "C-C", "radicals_formed": "[CH2]c1ccc(CC)s1 + [c]1ccccc1", "bond_dissociation_enthalpy_kj_per_mol": 366}
{"bond": "C-C", "radicals_formed": "CCc1cc[c]s1 + [CH2]c1ccccc1", "bond_dissociation_enthalpy_kj_per_mol": 400}
{"bond": "C-H", "radicals_formed": "[CH2]Cc1ccc(Cc2ccccc2)s1 + [H]", "bond_dissociation_enthalpy_kj_per_mol": 425}
{"bond": "C-C", "radicals_formed": "[CH2]C + [c]1ccc(Cc2ccccc2)s1", "bond_dissociation_enthalpy_kj_per_mol": 448}
{"bond": "C-H", "radicals_formed": "CCc1ccc(Cc2c[c]ccc2)s1 + [H]", "bond_dissociation_enthalpy_kj_per_mol": 470}
{"bond": "C-H", "radicals_formed": "CCc1ccc(Cc2[c]cccc2)s1 + [H]", "bond_dissociation_enthalpy_kj_per_mol": 471}
{"bond": "C-H", "radicals_formed": "CCc1ccc(Cc2cc[c]cc2)s1 + [H]", "bond_dissociation_enthalpy_kj_per_mol": 472}
{"bond": "C-H", "radicals_formed": "CCc1[c]cc(Cc2ccccc2)s1 + [H]", "bond_dissociation_enthalpy_kj_per_mol": 481}
{"bond": "C-H", "radicals_formed": "CCc1c[c]c(Cc2ccccc2)s1 + [H]", "bond_dissociation_enthalpy_kj_per_mol": 482}

**CCc1ccc(N(C)C)s1**

{"bond": "C-N", "radicals_formed": "CCc1ccc([N]C)s1 + [CH3]", "bond_dissociation_enthalpy_kj_per_mol": 253}
{"bond": "C-C", "radicals_formed": "[CH3] + [CH2]c1ccc(N(C)C)s1", "bond_dissociation_enthalpy_kj_per_mol": 305}
{"bond": "C-H", "radicals_formed": "C[CH]c1ccc(N(C)C)s1 + [H]", "bond_dissociation_enthalpy_kj_per_mol": 349}
{"bond": "C-H", "radicals_formed": "[CH2]N(C)c1ccc(CC)s1 + [H]", "bond_dissociation_enthalpy_kj_per_mol": 379}
{"bond": "C-N", "radicals_formed": "CCc1cc[c]s1 + C[N]C", "bond_dissociation_enthalpy_kj_per_mol": 410}
{"bond": "C-H", "radicals_formed": "[CH2]Cc1ccc(N(C)C)s1 + [H]", "bond_dissociation_enthalpy_kj_per_mol": 425}
{"bond": "C-C", "radicals_formed": "[CH2]C + CN(C)c1cc[c]s1", "bond_dissociation_enthalpy_kj_per_mol": 448}
{"bond": "C-H", "radicals_formed": "CCc1[c]cc(N(C)C)s1 + [H]", "bond_dissociation_enthalpy_kj_per_mol": 480}
{"bond": "C-H", "radicals_formed": "CCc1c[c]c(N(C)C)s1 + [H]", "bond_dissociation_enthalpy_kj_per_mol": 483}